Calculated bond strengths (gas phase, 298.15 K, machine-learned potential, ±2 kJ/mol)

O=S(=O)(Cc1ccccc1)NCc1ccccc1

| bond | radicals formed | bond dissociation enthalpy (kJ/mol) |
| --- | --- | --- |
| C-S | O=[S](=O)NCc1ccccc1 + benzyl radical ([CH2]c1ccccc1) | 270.0 |
| C-C | [CH2]S(=O)(=O)NCc1ccccc1 + phenyl radical ([c]1ccccc1) | 449.1 |
| N-S | O=[S](=O)Cc1ccccc1 + [NH]Cc1ccccc1 | 323.3 |
| C-N | [NH]S(=O)(=O)Cc1ccccc1 + benzyl radical ([CH2]c1ccccc1) | 329.7 |
| C-C | [CH2]NS(=O)(=O)Cc1ccccc1 + phenyl radical ([c]1ccccc1) | 420.9 |
| C-H | O=S(=O)([CH]c1ccccc1)NCc1ccccc1 + hydrogen atom ([H]) | 383.8 |
| C-H | O=S(=O)(Cc1[c]cccc1)NCc1ccccc1 + hydrogen atom ([H]) | 475.1 |
| C-H | O=S(=O)(Cc1c[c]ccc1)NCc1ccccc1 + hydrogen atom ([H]) | 472.0 |
| C-H | O=S(=O)(Cc1cc[c]cc1)NCc1ccccc1 + hydrogen atom ([H]) | 472.3 |
| N-H | O=S(=O)(Cc1ccccc1)[N]Cc1ccccc1 + hydrogen atom ([H]) | 424.7 |
| C-H | O=S(=O)(Cc1ccccc1)N[CH]c1ccccc1 + hydrogen atom ([H]) | 350.1 |
| C-H | O=S(=O)(Cc1ccccc1)NCc1[c]cccc1 + hydrogen atom ([H]) | 471.5 |
| C-H | O=S(=O)(Cc1ccccc1)NCc1c[c]ccc1 + hydrogen atom ([H]) | 472.0 |
| C-H | O=S(=O)(Cc1ccccc1)NCc1cc[c]cc1 + hydrogen atom ([H]) | 473.1 |

O=[N+]([O-])CNS(=O)(=O)CCO

| bond | radicals formed | bond dissociation enthalpy (kJ/mol) |
| --- | --- | --- |
| C-N | [CH2][N+](=O)[O-] + [NH]S(=O)(=O)CCO | 371.1 |
| N-S | [NH]C[N+](=O)[O-] + O=[S](=O)CCO | 306.7 |
| C-S | O=[N+]([O-])CN[S](=O)=O + [CH2]CO | 323.4 |
| C-C | [CH2]S(=O)(=O)NC[N+](=O)[O-] + [CH2]O | 377.6 |
| C-O | [CH2]CS(=O)(=O)NC[N+](=O)[O-] + hydroxyl radical ([OH]) | 392.7 |
| C-H | O=[N+]([O-])[CH]NS(=O)(=O)CCO + hydrogen atom ([H]) | 381.4 |
| N-H | O=[N+]([O-])C[N]S(=O)(=O)CCO + hydrogen atom ([H]) | 442.9 |
| C-H | O=[N+]([O-])CNS(=O)(=O)[CH]CO + hydrogen atom ([H]) | 415.1 |
| C-H | O=[N+]([O-])CNS(=O)(=O)C[CH]O + hydrogen atom ([H]) | 394.4 |
| O-H | [O]CCS(=O)(=O)NC[N+](=O)[O-] + hydrogen atom ([H]) | 443.4 |
| C-N | O=[N+][O-] + [CH2]NS(=O)(=O)CCO | 236.8 |

O=[N+]([O-])CNS(=O)(=O)CO

| bond | radicals formed | bond dissociation enthalpy (kJ/mol) |
| --- | --- | --- |
| C-N | [CH2][N+](=O)[O-] + [NH]S(=O)(=O)CO | 380.8 |
| N-S | [NH]C[N+](=O)[O-] + O=[S](=O)CO | 307.8 |
| C-S | O=[N+]([O-])CN[S](=O)=O + [CH2]O | 304.2 |
| C-O | [CH2]S(=O)(=O)NC[N+](=O)[O-] + hydroxyl radical ([OH]) | 403.3 |
| C-H | O=[N+]([O-])[CH]NS(=O)(=O)CO + hydrogen atom ([H]) | 382.9 |
| N-H | O=[N+]([O-])C[N]S(=O)(=O)CO + hydrogen atom ([H]) | 453.2 |
| C-H | O=[N+]([O-])CNS(=O)(=O)[CH]O + hydrogen atom ([H]) | 396.6 |
| O-H | [O]CS(=O)(=O)NC[N+](=O)[O-] + hydrogen atom ([H]) | 456.8 |
| C-N | O=[N+][O-] + [CH2]NS(=O)(=O)CO | 237.6 |